Computed geometry (gas phase, Å, at the energy minimum)

**CC[C@@]1([Si](C)(C)CC(C)C)CC[C@H](O)[C@H]1B(O)OC, C14H31BO3Si**

Rotational constants (GHz): 0.425, 0.261, 0.211

50
C14H31BO3Si
C -1.7839 -2.3094 0.0385
C -0.3074 -1.9622 -0.1162
C 0.2435 -0.9271 0.8875
Si -0.7073 0.7174 0.8264
C -2.2642 0.6249 1.8702
C 0.3315 2.0804 1.5972
C -1.0147 1.1796 -0.9708
C -1.7966 2.4754 -1.2401
C -1.4583 3.0324 -2.6190
C -3.2994 2.2419 -1.1297
C 0.2630 -1.5101 2.3194
C 1.4367 -2.5003 2.3281
C 2.4137 -1.9969 1.2457
O 3.6946 -1.6231 1.7542
C 1.7739 -0.7271 0.6657
B 2.2894 -0.3681 -0.7850
O 2.7267 0.8841 -1.1333
O 2.3097 -1.3295 -1.7427
C 2.7790 -1.0076 -3.0470
H -2.0551 -3.1171 -0.6407
H -2.4246 -1.4593 -0.1961
H -2.0247 -2.6357 1.0501
H -0.1342 -1.6003 -1.1302
H 0.2778 -2.8831 -0.0388
H -2.7146 1.6142 1.9693
H -2.0116 0.2815 2.8754
H -3.0181 -0.0503 1.4685
H -0.2827 2.9684 1.7586
H 1.1682 2.3808 0.9647
H 0.7352 1.7842 2.5672
H -0.0155 1.2660 -1.4158
H -1.5015 0.3556 -1.5035
H -1.5101 3.2282 -0.4974
H -2.0205 3.9435 -2.8282
H -0.3955 3.2597 -2.7011
H -1.7049 2.2996 -3.3902
H -3.6189 1.5229 -1.8873
H -3.8527 3.1670 -1.2938
H -3.5820 1.8465 -0.1556
H -0.6816 -1.9700 2.6088
H 0.4591 -0.7067 3.0353
H 1.9391 -2.5372 3.2940
H 1.0930 -3.5086 2.0960
H 2.5477 -2.7478 0.4644
H 4.1790 -2.4230 1.9662
H 2.0944 0.0664 1.3526
H 2.7321 1.4832 -0.3869
H 3.8297 -0.7250 -3.0195
H 2.2080 -0.1842 -3.4728
H 2.6556 -1.8937 -3.6622

**CC(=O)O[C@@H]1CC[C@@H](CO)[C@@H](C(C)=O)C1, C11H18O4**

Rotational constants (GHz): 1.142, 0.367, 0.308

33
C11H18O4
C 1.6184 4.1908 1.1239
C 1.4324 2.8346 0.5136
O 2.2741 2.2313 -0.1059
O 0.1864 2.3757 0.7218
C -0.1193 1.0961 0.1329
C -1.6241 0.9955 0.0126
C -2.0125 -0.3570 -0.5804
C -1.4182 -1.5149 0.2205
C -1.9379 -2.8785 -0.2526
O -2.0943 -3.0151 -1.6450
C 0.1084 -1.3807 0.3498
C 0.9202 -1.5807 -0.9236
C 2.3894 -1.2588 -0.8563
O 0.4337 -1.9987 -1.9571
C 0.4373 -0.0250 0.9934
H 2.6769 4.4175 1.1829
H 1.1268 4.9279 0.4908
H 1.1566 4.2337 2.1062
H 0.3409 1.0675 -0.8577
H -1.9970 1.8111 -0.6071
H -2.0605 1.1128 1.0079
H -1.6739 -0.4198 -1.6149
H -3.0980 -0.4558 -0.6069
H -1.7800 -1.4142 1.2515
H -2.9324 -3.0267 0.1681
H -1.2929 -3.6691 0.1525
H -1.2496 -2.7634 -2.0385
H 0.4720 -2.1651 1.0249
H 2.8276 -1.6228 0.0726
H 2.5276 -0.1758 -0.8769
H 2.8891 -1.7036 -1.7109
H -0.0355 0.0261 1.9764
H 1.5084 0.1050 1.1313

**CC(=O)O[C@@H]1CC[C@H](CO)[C@H](C(C)=O)C1, C11H18O4**

Rotational constants (GHz): 1.168, 0.309, 0.285

33
C11H18O4
C -2.8401 3.8664 -0.9949
C -1.5028 3.2945 -0.6298
O -0.4790 3.9227 -0.5348
O -1.5900 1.9674 -0.4230
C -0.3597 1.2944 -0.0884
C 0.4413 0.9997 -1.3419
C 1.6827 0.1848 -0.9857
C 1.3477 -1.1149 -0.2495
C 0.6923 -2.1304 -1.1834
O 0.6988 -3.4437 -0.6433
C 0.4981 -0.7815 0.9999
C 0.1339 -2.0365 1.7725
C 1.2027 -2.6351 2.6448
O -0.9690 -2.5377 1.6765
C -0.7464 0.0254 0.6403
H -3.5844 3.5740 -0.2580
H -3.1517 3.4641 -1.9570
H -2.7659 4.9461 -1.0533
H 0.2168 1.9528 0.5644
H 0.7286 1.9355 -1.8192
H -0.1953 0.4506 -2.0398
H 2.2502 -0.0435 -1.8895
H 2.3340 0.7920 -0.3515
H 2.2836 -1.5726 0.0813
H -0.3231 -1.8325 -1.4521
H 1.2744 -2.1727 -2.1048
H -0.1151 -3.5737 -0.1524
H 1.1375 -0.1774 1.6534
H 1.5123 -1.9126 3.4005
H 0.8300 -3.5357 3.1221
H 2.0760 -2.8739 2.0382
H -1.3049 0.2714 1.5438
H -1.4137 -0.5674 0.0147

**COc1ccc(C(=O)/C=C\[C@@H](O)Cl)cc1, C11H11ClO3**

Rotational constants (GHz): 2.013, 0.182, 0.175

26
C11H11ClO3
C 1.7409 -4.4393 -1.5718
O 0.4708 -3.8091 -1.5634
C 0.3985 -2.5669 -1.0383
C 1.4847 -1.8751 -0.4995
C 1.2922 -0.6011 0.0139
C 0.0387 0.0090 -0.0122
C -0.0892 1.3658 0.5680
O 0.8118 1.8107 1.2739
C -1.2909 2.1568 0.2202
C -1.7203 3.3092 0.7598
C -1.2070 4.1229 1.9078
O -0.3993 3.5370 2.8209
Cl -0.4021 5.5732 1.0875
C -1.0413 -0.6997 -0.5545
C -0.8672 -1.9749 -1.0554
H 2.4611 -3.8608 -2.1512
H 1.5888 -5.4046 -2.0410
H 2.1152 -4.5803 -0.5573
H 2.4694 -2.3145 -0.4750
H 2.1211 -0.0569 0.4428
H -1.8659 1.7837 -0.6151
H -2.5886 3.7626 0.2963
H -2.0409 4.5790 2.4325
H 0.2462 2.9792 2.3422
H -2.0322 -0.2703 -0.5664
H -1.6945 -2.5355 -1.4649

**C[C@@]12CSCC[C@H]1CCSCC[C@@]2(Cl)/C=C/C1CCCCCCC1, C21H35ClS2**

Rotational constants (GHz): 0.304, 0.103, 0.087

59
C21H35ClS2
C -0.9662 -2.5799 1.1722
C -1.5977 -1.7016 0.0864
C -0.7400 -1.8085 -1.2013
S -0.5613 -3.4613 -1.8995
C -2.3081 -3.8450 -2.0908
C -3.0701 -3.6234 -0.7971
C -3.0323 -2.1630 -0.3172
C -4.2034 -1.9300 0.6445
C -4.1712 -2.6388 1.9951
S -3.5710 -1.6487 3.4066
C -3.1308 -0.0365 2.7244
C -1.7685 0.1192 2.0587
C -1.5070 -0.1922 0.5643
Cl -2.6471 0.8339 -0.4033
C -0.0995 0.3322 0.3570
C 0.3031 1.3828 -0.3531
C 1.7297 1.8422 -0.4332
C 1.8329 3.2114 0.2604
C 3.1052 4.0184 0.0293
C 4.4005 3.4320 0.5795
C 4.8867 2.1217 -0.0483
C 4.8021 2.0662 -1.5808
C 3.6015 1.3068 -2.1487
C 2.1983 1.8642 -1.9039
H -1.5396 -2.5702 2.0959
H -0.8737 -3.6035 0.8190
H 0.0442 -2.2378 1.4020
H 0.2844 -1.5019 -1.0028
H -1.1391 -1.1339 -1.9620
H -2.3603 -4.8857 -2.4082
H -2.7286 -3.2271 -2.8872
H -4.1175 -3.8851 -0.9717
H -2.6997 -4.3067 -0.0318
H -3.2819 -1.5594 -1.1954
H -5.0868 -2.2930 0.1136
H -4.3735 -0.8660 0.7741
H -5.1795 -2.9418 2.2689
H -3.5612 -3.5403 1.9496
H -3.1048 0.5739 3.6286
H -3.9326 0.3728 2.1144
H -1.5028 1.1745 2.1543
H -1.0304 -0.4362 2.6393
H 0.6460 -0.2217 0.9216
H -0.4201 1.9615 -0.9183
H 2.3371 1.1164 0.1111
H 0.9888 3.8160 -0.0870
H 1.6804 3.0664 1.3336
H 2.9598 4.9974 0.4916
H 3.2215 4.2157 -1.0382
H 4.3053 3.2964 1.6602
H 5.1828 4.1819 0.4360
H 4.3471 1.2725 0.3725
H 5.9258 1.9844 0.2555
H 4.8312 3.0788 -1.9925
H 5.6946 1.5666 -1.9619
H 3.7402 1.2200 -3.2291
H 3.6308 0.2844 -1.7576
H 1.5102 1.2516 -2.4910
H 2.1161 2.8769 -2.3079

**COC[C@@H](CF)N=O, C4H8FNO2**

Rotational constants (GHz): 2.761, 1.403, 1.090

16
C4H8FNO2
C 0.2276 -1.9868 -1.4334
O -0.3670 -1.1426 -0.4718
C 0.0908 0.1847 -0.5991
C -0.5610 0.9722 0.5152
C -0.1593 0.5010 1.8956
F 1.2182 0.5859 2.0249
N -0.3009 2.4395 0.4694
O 0.4342 2.7801 -0.4243
H -0.0068 -1.6527 -2.4480
H 1.3139 -2.0123 -1.3128
H -0.1754 -2.9833 -1.2813
H -0.1872 0.6012 -1.5718
H 1.1798 0.2327 -0.5116
H -1.6500 0.8862 0.4557
H -0.6070 1.1313 2.6619
H -0.4498 -0.5373 2.0314